A distorted molecule: computed positions (bohr), relaxed positions (bohr), forces (hartree/bohr, ±0.00018) and work on the way back, half of force times distance (hartree); atoms in the order of the SMILES, hydrogens last

O=C(O)[C@@H]1CC[C@@H]([C@H]2CO2)CC1

atom,x (bohr),y (bohr),z (bohr),x0 (bohr),y0 (bohr),z0 (bohr),Fx (hartree/bohr),Fy (hartree/bohr),Fz (hartree/bohr),work (hartree)
O1,4.848,0.146,5.401,4.848,0.146,5.401,-0.0067,0.0010,-0.0003,0.0000
C2,4.932,-0.834,3.351,4.932,-0.834,3.351,0.0217,0.0004,0.0092,0.0000
O3,7.214,-1.693,2.452,7.108,-1.722,2.354,-0.0858,-0.0201,-0.0755,0.0085
C4,2.740,-1.182,1.573,2.740,-1.182,1.573,0.0053,-0.0014,-0.0019,0.0000
C5,2.956,0.703,-0.623,2.956,0.703,-0.623,0.0009,0.0000,-0.0001,0.0000
C6,0.742,0.403,-2.438,0.742,0.403,-2.438,-0.0001,-0.0001,0.0003,0.0000
C7,-1.787,0.701,-1.082,-1.787,0.701,-1.082,-0.0001,-0.0003,-0.0001,0.0000
C8,-3.941,0.353,-2.891,-3.941,0.353,-2.891,0.0001,0.0007,0.0002,0.0000
C9,-6.246,1.862,-2.722,-6.246,1.862,-2.722,-0.0007,-0.0002,-0.0004,0.0000
O10,-4.390,2.378,-4.623,-4.390,2.378,-4.623,0.0001,-0.0001,0.0001,0.0000
C11,-1.982,-1.159,1.116,-1.982,-1.159,1.116,0.0006,0.0007,-0.0002,0.0000
C12,0.228,-0.868,2.941,0.228,-0.868,2.941,0.0002,-0.0002,0.0014,0.0000
H13,8.410,-1.372,3.585,8.410,-1.372,3.585,0.0641,0.0208,0.0680,0.0000
H14,2.884,-3.088,0.790,2.884,-3.088,0.790,0.0000,-0.0005,-0.0004,0.0000
H15,2.963,2.620,0.152,2.963,2.620,0.152,0.0001,-0.0002,-0.0001,0.0000
H16,4.744,0.430,-1.609,4.744,0.430,-1.609,-0.0002,0.0001,0.0002,0.0000
H17,0.819,-1.476,-3.303,0.819,-1.476,-3.303,0.0000,0.0001,-0.0001,0.0000
H18,0.874,1.781,-3.964,0.874,1.781,-3.964,0.0000,-0.0001,0.0000,0.0000
H19,-1.906,2.629,-0.336,-1.906,2.629,-0.336,0.0000,0.0001,0.0000,0.0000
H20,-4.080,-1.505,-3.754,-4.080,-1.505,-3.754,0.0000,-0.0004,-0.0002,0.0000
H21,-6.391,3.285,-1.259,-6.391,3.285,-1.259,0.0001,0.0000,0.0001,0.0000
H22,-8.014,1.113,-3.429,-8.014,1.113,-3.429,0.0004,0.0002,0.0002,0.0000
H23,-2.010,-3.085,0.364,-2.010,-3.085,0.364,0.0000,-0.0005,-0.0002,0.0000
H24,-3.764,-0.881,2.116,-3.764,-0.881,2.116,0.0000,-0.0001,0.0002,0.0000
H25,0.084,-2.233,4.479,0.084,-2.233,4.479,0.0001,0.0002,-0.0003,0.0000
H26,0.180,1.003,3.810,0.180,1.003,3.810,0.0000,-0.0001,0.0000,0.0000

Sum of the work: 0.0085 hartree. Energy above the relaxed shape: 0.0078 hartree